## Proton affinities (calculated, isolated molecules, 298.15 K, from a machine-learned potential, ±0.4 kcal/mol)

### CP(C)C(Br)CF

| ion formed | atom | proton affinity (kcal/mol) |
| --- | --- | --- |
| C[PH+](C)C(Br)CF | P | 220.8 |

### CP(C)C(Br)CO

| ion formed | atom | proton affinity (kcal/mol) |
| --- | --- | --- |
| C[PH+](C)C(Br)CO | P | 224.6 |
| CP(C)C(Br)C[OH2+] | O | 192.8 |

### CP(C)CCBr

| ion formed | atom | proton affinity (kcal/mol) |
| --- | --- | --- |
| C[PH+](C)CCBr | P | 227.0 |

### CSC(Br)CC(C)=O

| ion formed | atom | proton affinity (kcal/mol) |
| --- | --- | --- |
| CSC(Br)CC(C)=[OH+] | O | 203.3 |
| C[SH+]C(Br)CC(C)=O | S | 200.4 |

### CSCCBr

| ion formed | atom | proton affinity (kcal/mol) |
| --- | --- | --- |
| C[SH+]CCBr | S | 199.0 |